## Geometry of O=C(C1CCC1)[C@@H]1CS[C@@H](O)O[C@H]1C(=O)N[C@H]1CCO1, C13H19NO5S (calculated, gas phase, Å, at the energy minimum)

39
C13H19NO5S
H -0.677 -2.596 2.568
C 2.736 -1.038 -2.629
S 1.721 -2.464 2.297
H 2.324 -2.674 0.035
C -3.259 3.161 1.876
H -3.493 2.498 2.706
C 0.089 -1.858 2.818
H 0.783 -1.071 4.405
C -0.956 0.643 0.339
O -0.314 -2.072 -1.784
H 1.208 0.072 -4.554
C -2.375 4.345 2.277
N -1.568 1.369 1.307
H -2.593 5.269 1.741
H 1.264 0.610 -2.135
O -0.864 0.982 -0.827
H 3.446 -0.254 -2.885
H -4.155 3.368 1.301
H 1.603 -0.301 0.168
O -1.206 3.688 1.732
C 0.509 -1.243 -1.458
H -2.077 2.850 0.012
H 0.030 -1.190 -4.113
C -2.032 2.694 1.088
C 2.205 -1.767 -3.882
H -1.456 1.042 2.254
C 1.310 -0.433 -2.437
C 1.015 -0.781 -3.907
O 0.066 -1.673 4.179
H 3.155 -1.637 -1.822
H 1.870 -2.775 -3.643
C -0.414 -0.707 0.797
H 0.662 -3.206 0.271
H -2.261 4.550 3.339
H -1.180 -1.462 0.573
H 2.857 -1.801 -4.751
C 0.852 -1.079 0.026
C 1.382 -2.426 0.521
O -0.208 -0.632 2.199

Rotational constants (GHz): 0.364, 0.214, 0.147